**Conformers (computed, isolated molecules, atoms numbered as in the SMILES, hydrogens last, from a machine-learned potential, ±0.1 kcal/mol)**

CS(=O)(=O)/C=N\OC(=O)CS:

conformer: shape | ΔE (kcal/mol)
- 1: C1-S2-C5-N6 61°; C5-N6-O7-C8 -175°; N6-O7-C8-O9 1°; O7-C8-C10-S11 -76°; C8-C10-S11-H18 -63° | 0.00
- 2: C1-S2-C5-N6 -64°; C5-N6-O7-C8 170°; N6-O7-C8-O9 -9°; O7-C8-C10-S11 40°; C8-C10-S11-H18 -68° | 0.12
- 3: C1-S2-C5-N6 -173°; C5-N6-O7-C8 167°; N6-O7-C8-O9 4°; O7-C8-C10-S11 73°; C8-C10-S11-H18 -63° | 1.36
- 4: C1-S2-C5-N6 49°; C5-N6-O7-C8 179°; N6-O7-C8-O9 174°; O7-C8-C10-S11 -77°; C8-C10-S11-H18 76° | 1.36

CC(=O)Nc1c[nH]c([N+](=O)[O-])n1:

- 1: C1-C2-N4-C5 179°; C2-N4-C5-C6 0°; N7-C8-N9-O10 0° | 0.00
- 2: C1-C2-N4-C5 0°; C2-N4-C5-C6 0°; N7-C8-N9-O10 0° | 5.66
- 3: C1-C2-N4-C5 -1°; C2-N4-C5-C6 -179°; N7-C8-N9-O10 180° | 6.20